Torsional energies (computed, isolated molecules, the rest relaxed at each angle, atoms numbered as in the SMILES, hydrogens last, machine-learned potential, ±0.4 kJ/mol)

C=C[C@@H]1C[C@@H]1c1ccc(C#N)cc1:

C4-C5-C6-C7 angle (degrees): torsional energy (kJ/mol)
-120: 2.4
-60: 14.3
0: 1.1
60: 1.9
120: 14.1
180: 1.1

CC(=O)CC1CC1:

C1-C2-C4-C5 angle (degrees): torsional energy (kJ/mol)
-120: 2.7
-60: 1.1
0: 4.1
60: 1.1
120: 2.7
180: 0.3

[SiH3][C@@H](Br)CC1CC1:

Si1-C2-C4-C5 angle (degrees): torsional energy (kJ/mol)
-120: 23.8
-60: 5.2
0: 17.4
60: 0.7
120: 14.1
180: 0.0